**Computed vibrations (isolated molecules, harmonic)**

COCc1ccc(-c2ccco2)o1, C10H10O3:

Harmonic vibrations (cm^-1): 30, 48, 89, 97, 111, 149, 228, 258, 329, 372, 382, 477, 480, 603, 634, 644, 699, 745, 766, 804, 822, 861, 880, 892, 900, 941, 961, 974, 1007, 1028, 1038, 1099, 1118, 1143, 1186, 1193, 1217, 1240, 1257, 1267, 1316, 1324, 1394, 1397, 1442, 1476, 1485, 1498, 1502, 1517, 1573, 1629, 1690, 2997, 3011, 3062, 3109, 3146, 3257, 3264, 3276, 3277, 3295
Zero-point energy: 478 kJ/mol
Entropy at 298.15 K (vibrations below 60 cm^-1 counted as 60): 449.3 J/(mol K)
Rotational constants (GHz): 2.114, 0.400, 0.364

COCc1ccc(-c2cccs2)o1, C10H10O2S:

Harmonic vibrations (cm^-1): 26, 32, 85, 94, 110, 145, 222, 244, 307, 350, 366, 441, 471, 499, 576, 633, 655, 680, 705, 763, 764, 798, 846, 858, 865, 910, 918, 941, 968, 1005, 1039, 1053, 1077, 1102, 1142, 1186, 1213, 1229, 1258, 1268, 1298, 1316, 1377, 1395, 1413, 1469, 1476, 1486, 1498, 1517, 1538, 1614, 1654, 2998, 3011, 3064, 3108, 3146, 3220, 3234, 3252, 3257, 3265
Zero-point energy: 469 kJ/mol
Entropy at 298.15 K (vibrations below 60 cm^-1 counted as 60): 458.8 J/(mol K)
Rotational constants (GHz): 1.835, 0.348, 0.314

COCc1ccc(B(O)O)o1, C6H9BO4:

Harmonic vibrations (cm^-1): 32, 59, 95, 103, 126, 165, 232, 285, 338, 371, 455, 471, 513, 579, 583, 616, 645, 710, 770, 820, 886, 941, 944, 982, 1006, 1022, 1038, 1045, 1142, 1157, 1186, 1214, 1229, 1262, 1308, 1376, 1390, 1394, 1453, 1477, 1488, 1499, 1517, 1583, 1639, 2999, 3012, 3062, 3104, 3147, 3254, 3268, 3860, 3865
Zero-point energy: 411 kJ/mol
Entropy at 298.15 K (vibrations below 60 cm^-1 counted as 60): 437.1 J/(mol K)
Rotational constants (GHz): 2.277, 0.593, 0.521

COCc1ccc(C#N)o1, C7H7NO2:

Harmonic vibrations (cm^-1): 32, 87, 111, 143, 171, 238, 290, 377, 454, 477, 547, 562, 641, 663, 771, 817, 880, 946, 966, 992, 1018, 1043, 1148, 1186, 1213, 1231, 1262, 1267, 1317, 1397, 1408, 1478, 1488, 1500, 1516, 1567, 1635, 2285, 3000, 3013, 3064, 3112, 3151, 3263, 3277
Zero-point energy: 341 kJ/mol
Entropy at 298.15 K (vibrations below 60 cm^-1 counted as 60): 402.0 J/(mol K)
Rotational constants (GHz): 3.045, 0.755, 0.682

COCc1ccc(C(F)(F)F)o1, C7H7F3O2:

Harmonic vibrations (cm^-1): 28, 39, 91, 105, 129, 164, 234, 273, 364, 372, 396, 434, 478, 551, 587, 640, 705, 750, 775, 819, 879, 945, 953, 976, 1010, 1040, 1137, 1147, 1186, 1191, 1219, 1220, 1243, 1264, 1320, 1355, 1397, 1425, 1477, 1487, 1500, 1517, 1608, 1659, 3000, 3013, 3064, 3113, 3150, 3262, 3281
Zero-point energy: 359 kJ/mol
Entropy at 298.15 K (vibrations below 60 cm^-1 counted as 60): 441.3 J/(mol K)
Rotational constants (GHz): 1.987, 0.496, 0.463

COCc1ccc(C=O)o1, C7H8O3:

Harmonic vibrations (cm^-1): 35, 79, 108, 151, 179, 229, 250, 300, 381, 458, 499, 628, 652, 764, 773, 823, 891, 943, 974, 988, 1007, 1018, 1040, 1145, 1186, 1215, 1233, 1247, 1267, 1320, 1393, 1395, 1439, 1477, 1488, 1500, 1517, 1566, 1632, 1744, 2970, 2999, 3014, 3064, 3113, 3149, 3258, 3275
Zero-point energy: 370 kJ/mol
Entropy at 298.15 K (vibrations below 60 cm^-1 counted as 60): 406.6 J/(mol K)
Rotational constants (GHz): 3.364, 0.699, 0.656